Reaction enthalpies from bond strengths, calculated (gas phase, 298.15 K, bond dissociation enthalpies in kcal/mol, ±0.6 kcal/mol):

CS(=O)(=O)c1cncc(Cc2ccccc2)c1 + OO → Oc1ccccc1 + CS(=O)(=O)c1cncc(CO)c1
Broken: C-C in CS(=O)(=O)c1cncc(Cc2ccccc2)c1 91.5, O-O in OO 50.1
Formed: C-O in Oc1ccccc1 111.3, C-O in CS(=O)(=O)c1cncc(CO)c1 81.1
ΔH = 141.6 - 192.4 = -50.8 kcal/mol

CSc1cncc(C(F)(F)F)c1 + C → CSC + FC(F)(F)c1cccnc1
Broken: S-C in CSc1cncc(C(F)(F)F)c1 87.2, C-H in C 104.7
Formed: S-C in CSC 72.8, C-H in FC(F)(F)c1cccnc1 113.9
ΔH = 191.9 - 186.7 = 5.2 kcal/mol